Proton affinities, calculated (isolated molecules, 298.15 K, from a machine-learned potential, ±1.9 kJ/mol)

CC(=O)CC=CBr

ion formed,atom,proton affinity (kJ/mol)
CC(=[OH+])CC=CBr,O,835.1

CC(=O)CC=CC=O

ion formed,atom,proton affinity (kJ/mol)
CC(=[OH+])CC=CC=O,O,872.1

CC(=O)CC=CCC=O

ion formed,atom,proton affinity (kJ/mol)
CC(=[OH+])CC=CCC=O,O,893.7